Bond dissociation enthalpy by substituent (calculated, isolated molecules, 298.15 K, from a machine-learned potential, ±2 kJ/mol)

substituent	molecule	product	bond dissociation enthalpy (kJ/mol)
H	COC(=O)OCC(C)(C)C	[CH2]OC(=O)OCC(C)(C)C + [H]	417
hydroxymethyl	CC(C)(C)COC(=O)OCCO	CC(C)(C)COC(=O)O[CH]CO + [H]	416
methylsulfonyl	CC(C)(C)COC(=O)OCS(C)(=O)=O	CC(C)(C)COC(=O)O[CH]S(C)(=O)=O + [H]	418
fluoromethyl	CC(C)(C)COC(=O)OCCF	CC(C)(C)COC(=O)O[CH]CF + [H]	410
phenoxy	CC(C)(C)COC(=O)OCOc1ccccc1	CC(C)(C)COC(=O)O[CH]Oc1ccccc1 + [H]	418
formyl	CC(C)(C)COC(=O)OCC=O	CC(C)(C)COC(=O)O[CH]C=O + [H]	374